## Proton affinities (calculated, gas phase, 298.15 K, from a machine-learned potential, ±2 kJ/mol)

### C#CC1(NC)CCC1

ion formed: atom | proton affinity (kJ/mol)
C#CC1([NH2+]C)CCC1: N | 940.9

### C#CC1(O)CCCC1

C#CC1([OH2+])CCCC1: O | 802.0

### C#CC1(O)CCCCC1

C#CC1([OH2+])CCCCC1: O | 807.8

### C#CC12CCC1NCN2

C#CC12CCC1NC[NH2+]2: N | 933.3
C#CC12CCC1[NH2+]CN2: N | 929.1

### C#CC1CC(OC)CS1

C#CC1CC(OC)C[SH+]1: S | 852.9
C#CC1CC([OH+]C)CS1: O | 838.0

### C#CC1CC1(N)OCC

C#CC1CC1([NH3+])OCC: N | 906.1
C#CC1CC1(N)[OH+]CC: O | 845.3